Calculated positions (nm), relaxed molecules. Atoms in the order of the SMILES, hydrogens last

C=C=CCC(=C)C

17
C=C=CCC(=C)C
C -0.0305 0.2223 -0.2441
C -0.0107 0.1053 -0.1889
C 0.0078 -0.0114 -0.1330
C -0.0765 -0.0655 -0.0200
C 0.0048 -0.0862 0.1052
C 0.0296 -0.2085 0.1524
C 0.0561 0.0378 0.1719
H -0.0954 0.2332 -0.3299
H 0.0180 0.3109 -0.2054
H 0.0898 -0.0736 -0.1673
H -0.1578 0.0046 -0.0002
H -0.1207 -0.1605 -0.0504
H -0.0091 -0.2967 0.1032
H 0.0887 -0.2233 0.2419
H -0.0269 0.1014 0.2031
H 0.1163 0.0138 0.2592
H 0.1166 0.0965 0.1026

O=C[C@H](/C=C/CC(=O)O)CO

21
O=C[C@H](/C=C/CC(=O)O)CO
O -0.1927 -0.2971 -0.0407
C -0.1749 -0.2461 0.0671
C -0.1021 -0.1162 0.0893
C -0.0712 -0.0423 -0.0363
C -0.0637 0.0906 -0.0409
C -0.0031 0.1652 -0.1551
C 0.1392 0.2028 -0.1215
O 0.2022 0.1613 -0.0274
O 0.1910 0.2886 -0.2109
C 0.0305 -0.1466 0.1631
O 0.0961 -0.0296 0.2045
H -0.2100 -0.2964 0.1591
H -0.1617 -0.0546 0.1574
H -0.0420 -0.1019 -0.1221
H -0.0914 0.1485 0.0464
H -0.0572 0.2562 -0.1808
H 0.0006 0.1036 -0.2451
H 0.2822 0.3051 -0.1837
H 0.0097 -0.2040 0.2534
H 0.0939 -0.2075 0.0979
H 0.1242 0.0202 0.1266

CC#C/C=C/C#CC

16
CC#C/C=C/C#CC
C -0.2942 0.2570 0.2234
C -0.1864 0.1844 0.1572
C -0.0979 0.1235 0.1017
C 0.0089 0.0547 0.0380
C -0.0092 -0.0550 -0.0381
C 0.0975 -0.1240 -0.1019
C 0.1863 -0.1846 -0.1571
C 0.2944 -0.2568 -0.2233
H -0.2609 0.2960 0.3194
H -0.3271 0.3409 0.1623
H -0.3796 0.1919 0.2406
H 0.1090 0.0933 0.0525
H -0.1093 -0.0935 -0.0524
H 0.3861 -0.1983 -0.2221
H 0.2687 -0.2780 -0.3269
H 0.3136 -0.3515 -0.1732

COC(=O)[C@H]1COC(=O)[C@@H]1OC(C)=O

24
COC(=O)[C@H]1COC(=O)[C@@H]1OC(C)=O
C -0.1155 0.0291 0.2974
O -0.0919 -0.0459 0.1773
C -0.1419 0.0105 0.0671
O -0.2116 0.1087 0.0659
C -0.0978 -0.0627 -0.0568
C -0.2060 -0.0695 -0.1642
O -0.1359 -0.0776 -0.2897
C -0.0092 -0.0330 -0.2764
O 0.0698 -0.0300 -0.3653
C 0.0114 0.0123 -0.1323
O 0.1434 -0.0188 -0.0930
C 0.1914 0.0538 0.0109
C 0.3323 0.0146 0.0417
O 0.1260 0.1367 0.0684
H -0.2221 0.0403 0.3146
H -0.0693 0.1270 0.2885
H -0.0693 -0.0284 0.3769
H -0.0608 -0.1621 -0.0315
H -0.2671 0.0206 -0.1629
H -0.2690 -0.1575 -0.1562
H -0.0058 0.1200 -0.1262
H 0.3340 -0.0887 0.0758
H 0.3929 0.0208 -0.0484
H 0.3717 0.0798 0.1189

C=C/C(Cc1ccc(N)cc1)=N\O

25
C=C/C(Cc1ccc(N)cc1)=N\O
C -0.0402 -0.1230 0.2517
C -0.1612 -0.1162 0.1951
C -0.2037 -0.0058 0.1091
C -0.1135 0.1113 0.0815
C 0.0040 0.0767 -0.0071
C -0.0142 0.0037 -0.1245
C 0.0927 -0.0266 -0.2075
C 0.2218 0.0158 -0.1755
N 0.3306 -0.0200 -0.2557
C 0.2407 0.0889 -0.0582
C 0.1329 0.1186 0.0242
N -0.3186 0.0001 0.0513
O -0.3980 -0.1124 0.0786
H -0.0139 -0.2065 0.3151
H 0.0355 -0.0476 0.2354
H -0.2334 -0.1947 0.2118
H -0.1747 0.1882 0.0344
H -0.0769 0.1517 0.1760
H -0.1136 -0.0299 -0.1513
H 0.0764 -0.0841 -0.2978
H 0.4088 0.0429 -0.2489
H 0.3064 -0.0371 -0.3520
H 0.3402 0.1221 -0.0313
H 0.1499 0.1756 0.1147
H -0.4785 -0.0916 0.0308

CC(=O)O[C@H](O)[C@H](O)CBr

19
CC(=O)O[C@H](O)[C@H](O)CBr
C 0.2280 0.2248 -0.0800
C 0.0955 0.1569 -0.0953
O 0.0157 0.1779 -0.1836
O 0.0747 0.0668 0.0021
C -0.0466 -0.0085 -0.0121
O -0.1582 0.0720 0.0032
C -0.0451 -0.1110 0.1001
O 0.0651 -0.1975 0.0885
C -0.1764 -0.1855 0.1112
Br -0.2066 -0.2980 -0.0455
H 0.2443 0.2522 0.0238
H 0.2317 0.3121 -0.1442
H 0.3064 0.1549 -0.1088
H -0.0444 -0.0563 -0.1102
H -0.1617 0.1283 -0.0749
H -0.0316 -0.0559 0.1935
H 0.0445 -0.2620 0.0200
H -0.1746 -0.2534 0.1957
H -0.2607 -0.1177 0.1166

C#CC[C@H](F)COC(C)=O

19
C#CC[C@H](F)COC(C)=O
C -0.2822 0.1298 -0.1163
C -0.2335 0.0241 -0.0849
C -0.1707 -0.1030 -0.0501
C -0.0395 -0.1226 -0.1248
F 0.0087 -0.2484 -0.0915
C 0.0655 -0.0195 -0.0936
O 0.0806 -0.0131 0.0483
C 0.1733 0.0751 0.0910
C 0.1828 0.0746 0.2405
O 0.2380 0.1437 0.0163
H -0.3262 0.2226 -0.1430
H -0.1508 -0.1071 0.0569
H -0.2370 -0.1856 -0.0751
H -0.0571 -0.1219 -0.2325
H 0.1602 -0.0472 -0.1396
H 0.0350 0.0777 -0.1320
H 0.0867 0.1024 0.2833
H 0.2068 -0.0257 0.2752
H 0.2593 0.1445 0.2719

O=C(Cc1ccc(F)cc1)C[C@H](O)OC(F)(F)F

28
O=C(Cc1ccc(F)cc1)C[C@H](O)OC(F)(F)F
O 0.2562 -0.1351 -0.0088
C 0.1747 -0.0764 -0.0774
C 0.0666 -0.1506 -0.1524
C -0.0661 -0.1250 -0.0846
C -0.0852 -0.1666 0.0472
C -0.2044 -0.1411 0.1134
C -0.3040 -0.0728 0.0459
F -0.4194 -0.0473 0.1094
C -0.2888 -0.0299 -0.0846
C -0.1686 -0.0565 -0.1494
C 0.1755 0.0747 -0.0882
C 0.2080 0.1415 0.0445
O 0.3303 0.1071 0.0953
O 0.1051 0.1010 0.1397
C 0.0109 0.1916 0.1661
F -0.0748 0.1403 0.2524
F 0.0604 0.3045 0.2181
F -0.0575 0.2281 0.0560
H 0.0919 -0.2565 -0.1520
H 0.0629 -0.1148 -0.2554
H -0.0055 -0.2182 0.0990
H -0.2202 -0.1718 0.2157
H -0.3692 0.0231 -0.1334
H -0.1550 -0.0234 -0.2515
H 0.0795 0.1105 -0.1250
H 0.2526 0.1025 -0.1605
H 0.2050 0.2499 0.0357
H 0.3390 0.0112 0.0847